Relaxed molecules, calculated positions (Å). Atoms in no particular order

Positions:
H1 -1.168 -0.422 1.006
O2 0.026 0.578 3.042
C3 -1.037 0.648 -2.143
H4 1.051 0.809 0.783
C5 0.908 -0.251 0.577
C6 1.717 -2.194 -0.819
C7 1.885 -0.713 -0.493
C8 0.945 -1.287 4.225
H9 2.193 -2.822 -0.057
H10 -1.754 -2.121 -0.700
H11 -1.928 3.963 -0.368
H12 -1.443 1.701 -3.974
C13 -1.309 1.921 -0.119
N14 -2.409 5.024 -3.652
N15 1.152 -0.949 1.824
H16 1.687 -0.125 -1.391
C17 -2.104 4.098 -3.026
H18 2.241 -2.428 -1.746
C19 -0.550 -0.451 0.107
H20 1.585 -0.702 4.883
C21 -0.733 -1.788 -0.553
H22 -1.264 1.976 0.961
C23 0.271 -2.573 -0.949
C24 -1.676 3.033 -0.859
C25 -0.987 0.716 -0.751
H26 0.046 -3.538 -1.386
C27 -1.403 1.757 -2.895
H28 0.011 -1.473 4.748
C29 0.655 -0.467 2.993
H30 1.433 -2.233 4.003
C31 -1.724 2.952 -2.253
H32 1.571 -1.860 1.812
H33 -0.793 -0.281 -2.641
H34 2.908 -0.497 -0.183

SMILES: CC(=O)N[C@H]1CCC=C[C@@H]1c1ccc(C#N)cc1

---

Positions:
C1 0.543 -0.535 3.431
H2 2.371 -4.466 0.098
C3 0.997 -0.840 2.215
C4 0.564 -2.621 0.506
H5 -0.508 -0.621 3.676
H6 -0.138 -2.933 -0.276
H7 -2.260 4.438 -3.038
C8 0.116 -1.299 1.102
H9 0.219 2.924 -2.062
H10 -0.487 4.889 -3.307
H11 0.568 -3.384 1.294
H12 -2.810 2.432 -1.821
H13 -0.741 1.225 1.630
C14 -1.213 4.208 -2.885
H15 -1.608 1.150 -1.998
H16 1.210 -0.199 4.212
H17 2.049 -0.747 1.976
S18 0.078 -0.064 -0.248
C19 2.313 -3.652 -0.632
C20 -1.606 2.083 -0.091
H21 -0.909 -1.420 1.458
O22 1.854 -2.464 -0.032
C23 -0.859 1.180 0.554
H24 3.306 -3.454 -1.025
H25 -2.078 2.860 0.498
C26 -0.837 3.127 -2.206
C27 -1.785 2.145 -1.580
H28 1.654 -3.960 -1.449

SMILES: C=CC/C=C\S[C@H](C=C)COC

---

Positions:
H1 1.136 1.122 2.215
Cl2 1.968 -1.033 1.729
C3 1.281 0.576 1.289
H4 2.006 1.076 0.657
F5 -2.175 0.367 -1.246
O6 -0.012 0.140 -0.801
F7 -1.313 -1.600 -1.256
F8 -0.800 -0.194 -2.797
B9 -0.032 0.124 0.570
H10 -0.990 -0.259 1.152
C11 -1.069 -0.320 -1.512

SMILES: FC(F)(F)OBCCl

---

Positions:
C1 -2.471 0.776 -0.063
H2 -3.543 -0.573 1.183
C3 2.837 -0.335 1.710
H4 2.348 -1.190 2.164
C5 0.681 -0.620 -1.891
C6 -1.422 -0.199 -0.603
H7 3.755 -0.623 1.208
O8 -1.380 -1.340 -0.202
C9 -3.099 0.419 1.245
C10 -0.482 0.335 -1.652
H11 -1.047 0.477 -2.576
H12 3.022 0.446 2.445
O13 2.434 1.418 -0.197
H14 -0.149 1.329 -1.357
H15 -3.842 1.163 1.510
H16 1.395 -0.154 -2.573
C17 1.453 -0.982 -0.651
S18 1.743 0.400 0.542
O19 1.962 -2.039 -0.412
H20 0.352 -1.562 -2.325
H21 -2.317 0.372 2.003
O22 -2.737 1.760 -0.716
O23 0.509 0.719 1.209

SMILES: CC(=O)C(=O)CCC(=O)S(C)(=O)=O

---

Positions:
C1 -2.106 -0.966 -0.847
C2 1.876 0.270 0.784
F3 5.011 0.767 0.017
C4 2.295 1.081 -1.447
H5 0.826 0.573 -2.915
H6 -1.814 0.322 0.897
C7 0.695 -0.316 0.346
C8 2.672 0.973 -0.112
H9 0.100 -0.888 1.043
C10 0.290 -0.203 -0.987
H11 -4.170 0.370 1.603
C12 3.975 1.563 0.331
C13 -3.876 -0.455 0.973
C14 -2.921 -1.426 1.551
H15 -0.894 -1.174 -2.520
F16 -2.496 -1.208 2.831
H17 -2.911 -1.466 -1.374
F18 4.211 2.743 -0.255
F19 4.021 1.757 1.652
H20 2.921 1.622 -2.142
C21 -0.941 -0.821 -1.497
H22 -4.632 -0.828 0.297
H23 2.179 0.172 1.816
C24 1.118 0.492 -1.877
H25 -2.999 -2.480 1.328
C26 -2.428 -0.475 0.504

SMILES: F[C@H]1C[C@@H]1/C=C\c1ccc(C(F)(F)F)cc1

---

Positions:
C1 -0.171 -1.018 3.002
H2 1.496 -2.325 -3.034
H3 1.191 -0.055 -0.150
H4 0.466 2.069 0.918
H5 2.176 -0.079 -3.592
H6 0.674 -1.758 -1.476
C7 -0.723 0.485 -0.978
C8 -1.592 -0.076 -0.126
H9 0.737 -0.992 3.575
H10 -3.215 -1.458 1.897
C11 1.239 -1.521 -2.363
H12 2.059 2.169 0.143
C13 1.627 -0.287 -2.685
H14 0.906 3.120 -1.647
H15 -2.624 -0.171 -0.439
O16 1.427 0.858 -1.986
C17 0.985 2.069 -0.037
C18 -1.413 -1.501 3.247
C19 -1.347 -0.589 1.202
H20 -1.096 0.826 -1.935
H21 -1.740 -1.990 4.147
C22 -2.181 -1.221 2.077
C23 0.736 0.743 -0.739
O24 0.490 3.162 -0.782
O25 -0.108 -0.458 1.764

SMILES: C=CO[C@H](/C=C\c1ccco1)CO

---

Positions:
H1 -0.910 0.472 1.606
H2 0.173 -0.735 3.450
C3 -2.036 2.051 -1.950
H4 -1.050 2.062 -0.079
H5 -2.178 0.758 -0.283
C6 2.073 -1.875 0.882
C7 -0.235 0.358 -1.065
C8 1.465 -1.199 -0.163
C9 -0.078 -0.183 1.394
H10 1.810 -1.315 -1.180
C11 0.384 -0.348 0.087
O12 -2.943 2.806 -1.732
H13 2.082 -2.238 2.999
C14 0.533 -0.865 2.440
O15 -1.571 1.831 -3.176
C16 -1.381 1.304 -0.790
H17 -0.837 1.185 -3.112
O18 0.184 0.169 -2.199
C19 1.607 -1.709 2.184
H20 2.908 -2.532 0.687

SMILES: O=C(O)CC(=O)c1ccccc1

---

Positions:
C1 -1.239 -2.953 -0.972
H2 3.141 3.345 2.264
C3 -2.008 -0.682 0.013
H4 2.507 0.139 -0.778
C5 -2.300 -2.050 -0.412
C6 2.774 2.370 0.418
H7 -1.651 -3.942 -1.157
H8 -2.870 -0.167 0.421
H9 -0.848 -2.567 -1.913
H10 3.264 4.387 0.850
O11 3.791 2.050 -0.161
H12 -0.950 1.033 0.394
H13 0.816 1.944 0.851
H14 -3.831 -3.502 -0.567
N15 1.619 1.627 0.338
H16 1.666 3.916 1.471
C17 -0.858 0.030 -0.008
H18 0.585 -1.249 -1.052
H19 -4.341 -1.864 0.122
C20 2.688 3.586 1.303
H21 -0.402 -3.053 -0.281
C22 -3.561 -2.497 -0.278
C23 1.556 0.427 -0.358
C24 0.453 -0.330 -0.508

SMILES: C=C(C)/C=C\C=C/NC(C)=O